Calculated reaction energies (isolated molecules, 298.15 K, machine-learned potential, ±0.5 kcal/mol):

reaction,reaction enthalpy (kcal/mol)
C#CC=CCCC + [H][H] (hydrogen) -> C#CCCCCC,-26.1
C#CC=CCN + Br (hydrogen bromide) -> C#CC(Br)CCN,-13.1
C#CC=CCOC(C)=O + C (methane) -> C#CC=C (vinylacetylene) + CCOC(C)=O (ethyl acetate),3.6
C#CC=CCSC + [H][H] (hydrogen) -> C=CC=CCSC,-41.8